## Bond dissociation enthalpy by substituent, calculated (gas phase, 298.15 K, machine-learned potential, ±0.6 kcal/mol)

substituent: molecule; product; bond dissociation enthalpy (kcal/mol)
fluoromethyl: NC(=O)CC(=O)OC(=O)CCF; NC(=O)[CH]C(=O)OC(=O)CCF + [H]; 92.3
isopropyl: CC(C)CC(=O)OC(=O)CC(N)=O; CC(C)CC(=O)OC(=O)[CH]C(N)=O + [H]; 92.7
H: CC(=O)OC(=O)CC(N)=O; CC(=O)OC(=O)[CH]C(N)=O + [H]; 93.1
trifluoromethoxy: NC(=O)CC(=O)OC(=O)COC(F)(F)F; NC(=O)[CH]C(=O)OC(=O)COC(F)(F)F + [H]; 93.2
acetoxy: CC(=O)OCC(=O)OC(=O)CC(N)=O; CC(=O)OCC(=O)OC(=O)[CH]C(N)=O + [H]; 94.3
acetamido: CC(=O)NCC(=O)OC(=O)CC(N)=O; CC(=O)NCC(=O)OC(=O)[CH]C(N)=O + [H]; 97.6

vinyl: C=CCC(C)Cc1ccccc1; C=C[CH]C(C)Cc1ccccc1 + [H]; 86.1
formyl: CC(CC=O)Cc1ccccc1; CC([CH]C=O)Cc1ccccc1 + [H]; 90.9
phenyl: CC(Cc1ccccc1)Cc1ccccc1; CC([CH]c1ccccc1)Cc1ccccc1 + [H]; 91.2
amino: CC(CN)Cc1ccccc1; CC([CH]N)Cc1ccccc1 + [H]; 91.9
acetyl: CC(=O)CC(C)Cc1ccccc1; CC(=O)[CH]C(C)Cc1ccccc1 + [H]; 92.2
methylthio: CSCC(C)Cc1ccccc1; CS[CH]C(C)Cc1ccccc1 + [H]; 92.8
carboxy: CC(CC(=O)O)Cc1ccccc1; CC([CH]C(=O)O)Cc1ccccc1 + [H]; 95.0
hydroxy: CC(CO)Cc1ccccc1; CC([CH]O)Cc1ccccc1 + [H]; 95.5
methoxy: COCC(C)Cc1ccccc1; CO[CH]C(C)Cc1ccccc1 + [H]; 95.7
tert-butyl: CC(Cc1ccccc1)CC(C)(C)C; CC([CH]C(C)(C)C)Cc1ccccc1 + [H]; 96.5
benzyl: CC(CCc1ccccc1)Cc1ccccc1; CC([CH]Cc1ccccc1)Cc1ccccc1 + [H]; 98.2
chloro: CC(CCl)Cc1ccccc1; CC([CH]Cl)Cc1ccccc1 + [H]; 98.4
methylsulfonyl: CC(Cc1ccccc1)CS(C)(=O)=O; CC([CH]S(C)(=O)=O)Cc1ccccc1 + [H]; 98.7
methyl: CCC(C)Cc1ccccc1; C[CH]C(C)Cc1ccccc1 + [H]; 98.8
ethyl: CCCC(C)Cc1ccccc1; CC[CH]C(C)Cc1ccccc1 + [H]; 99.1
aminomethyl: CC(CCN)Cc1ccccc1; CC([CH]CN)Cc1ccccc1 + [H]; 99.4
isopropyl: CC(C)CC(C)Cc1ccccc1; CC(C)[CH]C(C)Cc1ccccc1 + [H]; 99.5
bromo: CC(CBr)Cc1ccccc1; CC([CH]Br)Cc1ccccc1 + [H]; 99.7
hydroxymethyl: CC(CCO)Cc1ccccc1; CC([CH]CO)Cc1ccccc1 + [H]; 99.7
trifluoromethyl: CC(Cc1ccccc1)CC(F)(F)F; CC([CH]C(F)(F)F)Cc1ccccc1 + [H]; 101.7

bromo: O=C(CO[N+](=O)[O-])NCBr; O=[C]CO[N+](=O)[O-] + [NH]CBr; 97.4
carboxy: O=C(O)CNC(=O)CO[N+](=O)[O-]; [NH]CC(=O)O + O=[C]CO[N+](=O)[O-]; 98.5
methoxycarbonyl: COC(=O)CNC(=O)CO[N+](=O)[O-]; COC(=O)C[NH] + O=[C]CO[N+](=O)[O-]; 98.6
H: CNC(=O)CO[N+](=O)[O-]; C[NH] + O=[C]CO[N+](=O)[O-]; 99.2
amino: NCNC(=O)CO[N+](=O)[O-]; [NH]CN + O=[C]CO[N+](=O)[O-]; 99.4
ethyl: CCCNC(=O)CO[N+](=O)[O-]; CCC[NH] + O=[C]CO[N+](=O)[O-]; 99.7
phenyl: O=C(CO[N+](=O)[O-])NCc1ccccc1; O=[C]CO[N+](=O)[O-] + [NH]Cc1ccccc1; 100.0
aminomethyl: NCCNC(=O)CO[N+](=O)[O-]; [NH]CCN + O=[C]CO[N+](=O)[O-]; 100.4